**Computed tautomers (isolated molecules, 298.15 K, machine-learned potential, ±1.7 kJ/mol)**

tautomer A	tautomer B	ΔH (A to B) (kJ/mol)	ΔG (A to B) (kJ/mol)
COC(O)=CN[N+](=O)[O-]	COC(=O)CN[N+](=O)[O-]	-102	-103